# Reaction energies, calculated (isolated molecules, 298.15 K, ±0.02 eV)

reaction,ΔH (eV)
COC1CC1B(O)O + ClCl -> OB(O)C1CC1OCCl + Cl,-1.282
COC1CC1B(O)O + ClCl -> COC1(Cl)CC1B(O)O + Cl,-1.320
COC1CC1B(O)O + [H][H] -> COC(C)CB(O)O,-1.602
COC1CC1B(O)O + [H][H] -> COCC(C)B(O)O,-1.442